# Bonds broken and formed, calculated (isolated molecules, 298.15 K, bond dissociation enthalpies in kcal/mol, machine-learned potential, ±0.8 kcal/mol)

CSCc1nc(CNc2nccc(C(C)C(=O)O)n2)n[nH]1 + F → O=C(O)F + CCc1ccnc(NCc2n[nH]c(CSC)n2)n1: ΔH 7.4 kcal/mol
  broken: C-C in CSCc1nc(CNc2nccc(C(C)C(=O)O)n2)n[nH]1 81.3, F-H in F 136.3
  formed: C-F in O=C(O)F 121.6, C-H in CCc1ccnc(NCc2n[nH]c(CSC)n2)n1 88.6

CSc1c(C(C)=O)cc(OC(C)C(N)=O)c2c(C(N)=O)cccc12 + CCl → C + CSc1c(C(C)=O)cc(OC(C)C(N)=O)c2c(C(N)=O)ccc(Cl)c12: ΔH 5.2 kcal/mol
  broken: H-C in CSc1c(C(C)=O)cc(OC(C)C(N)=O)c2c(C(N)=O)cccc12 113.4, C-Cl in CCl 83.6
  formed: H-C in C 104.7, C-Cl in CSc1c(C(C)=O)cc(OC(C)C(N)=O)c2c(C(N)=O)ccc(Cl)c12 87.1